Computed deprotonation enthalpies (gas phase, 298.15 K, from a machine-learned potential, ±2 kJ/mol)

**C=CCNC(=O)CF**

ion formed,atom,deprotonation enthalpy (kJ/mol)
C=CC[N-]C(=O)CF,N,1484
C=CCNC(=O)[CH-]F,C,1567

**C=CCNC(=O)CN=[N+]=[N-]**

ion formed,atom,deprotonation enthalpy (kJ/mol)
C=CC[N-]C(=O)CN=[N+]=[N-],N,1461
C=CCNC(=O)[CH-]N=[N+]=[N-],C,1508

**C=CCNC(=O)COC**

ion formed,atom,deprotonation enthalpy (kJ/mol)
C=CC[N-]C(=O)COC,N,1494
C=CCNC(=O)[CH-]OC,C,1572